Effects of one substituent, calculated (gas phase, 298.15 K, machine-learned potential, ±0.02 eV)

Bond dissociation enthalpy

substituent: molecule, product, bond dissociation enthalpy (eV)
vinyl: C=CCCCCC#N, [CH2]C=C + [CH2]CCC#N, 3.262
methylthio: CSCCCCC#N, [CH2]SC + [CH2]CCC#N, 3.567
formyl: N#CCCCCC=O, [CH2]CCC#N + [CH2]C=O, 3.618
nitroamino: N#CCCCCN[N+](=O)[O-], [CH2]CCC#N + [CH2]N[N+](=O)[O-], 3.668
cyclopropyl: N#CCCCCC1CC1, [CH2]CCC#N + [CH2]C1CC1, 3.763
carbamoyl: N#CCCCCC(N)=O, [CH2]CCC#N + [CH2]C(N)=O, 3.821
acetoxy: CC(=O)OCCCCC#N, [CH2]OC(C)=O + [CH2]CCC#N, 3.915
methylsulfonyl: CS(=O)(=O)CCCCC#N, [CH2]S(C)(=O)=O + [CH2]CCC#N, 4.071

Hydration of the carbonyl group with O

substituent: molecule, product, reaction enthalpy (eV)
cyano: CS(=O)(=O)CC(=O)CC#N, CS(=O)(=O)CC(O)(O)CC#N, -0.469
carboxy: CS(=O)(=O)CC(=O)CC(=O)O, CS(=O)(=O)CC(O)(O)CC(=O)O, -0.418
nitroamino: CS(=O)(=O)CC(=O)CN[N+](=O)[O-], CS(=O)(=O)CC(O)(O)CN[N+](=O)[O-], -0.416
methylsulfonyl: CS(=O)(=O)CC(=O)CS(C)(=O)=O, CS(=O)(=O)CC(O)(O)CS(C)(=O)=O, -0.410
4-aminophenyl: CS(=O)(=O)CC(=O)Cc1ccc(N)cc1, CS(=O)(=O)CC(O)(O)Cc1ccc(N)cc1, -0.409
H: CC(=O)CS(C)(=O)=O, CC(O)(O)CS(C)(=O)=O, -0.383
hydroxymethyl: CS(=O)(=O)CC(=O)CCO, CS(=O)(=O)CC(O)(O)CCO, -0.350
benzyl: CS(=O)(=O)CC(=O)CCc1ccccc1, CS(=O)(=O)CC(O)(O)CCc1ccccc1, -0.347